Bonds broken and formed, calculated (isolated molecules, 298.15 K, bond dissociation enthalpies in kJ/mol, from a machine-learned potential, ±2 kJ/mol)

CC(=O)C=C(O)N(C)C + F -> CC(=O)F + C=C(O)N(C)C; broken C-C in CC(=O)C=C(O)N(C)C 493, F-H in F 570; formed C-F in CC(=O)F 509, C-H in C=C(O)N(C)C 478; ΔH 1063 - 987 = 76 kJ/mol

CC(=O)CC1CO1 + O -> OC1CO1 + CC(C)=O; broken C-C in CC(=O)CC1CO1 376, O-H in O 496; formed C-O in OC1CO1 442, C-H in CC(C)=O 403; ΔH 872 - 845 = 27 kJ/mol